**Computed conformers of C[C@H](CCc1ccccc1)C1CC1 (isolated molecules, atoms numbered as in the SMILES, hydrogens last, ±0.1 kcal/mol)**

conformer	shape	energy above the lowest (kcal/mol)
1	C1-C2-C3-C4 64°; C2-C3-C4-C5 60°; C3-C4-C5-C6 -109°; C1-C2-C11-C12 -152°	0.00
2	C1-C2-C3-C4 175°; C2-C3-C4-C5 -177°; C3-C4-C5-C6 91°; C1-C2-C11-C12 -147°	0.40
3	C1-C2-C3-C4 63°; C2-C3-C4-C5 176°; C3-C4-C5-C6 -91°; C1-C2-C11-C12 -83°	0.51
4	C1-C2-C3-C4 -63°; C2-C3-C4-C5 179°; C3-C4-C5-C6 -84°; C1-C2-C11-C12 -86°	0.99
5	C1-C2-C3-C4 -53°; C2-C3-C4-C5 -65°; C3-C4-C5-C6 -59°; C1-C2-C11-C12 -156°	1.47